# Conformers of O=C[C@@H](/C=C/Oc1ccccc1)CO (calculated, gas phase, atoms numbered as in the SMILES, hydrogens last, ±0.4 kJ/mol)

| conformer | shape | ΔE (kJ/mol) |
| --- | --- | --- |
| 1 | O1-C2-C3-C4 -119°; C2-C3-C4-C5 -110°; C4-C5-O6-C7 -155°; C5-O6-C7-C8 -153°; C2-C3-C13-O14 -64°; hydrogen bond O14-H···O1 2.18 Å | 0.00 |
| 2 | O1-C2-C3-C4 -119°; C2-C3-C4-C5 -105°; C4-C5-O6-C7 -1°; C5-O6-C7-C8 93°; C2-C3-C13-O14 -63°; hydrogen bond O14-H···O1 2.17 Å | 0.31 |
| 3 | O1-C2-C3-C4 -124°; C2-C3-C4-C5 41°; C4-C5-O6-C7 155°; C5-O6-C7-C8 -27°; C2-C3-C13-O14 62°; hydrogen bond O14-H···O1 2.22 Å | 0.82 |
| 4 | O1-C2-C3-C4 -127°; C2-C3-C4-C5 118°; C4-C5-O6-C7 153°; C5-O6-C7-C8 158°; C2-C3-C13-O14 -61°; hydrogen bond O14-H···O1 2.16 Å | 1.18 |
| 5 | O1-C2-C3-C4 -122°; C2-C3-C4-C5 -125°; C4-C5-O6-C7 -155°; C5-O6-C7-C8 30°; C2-C3-C13-O14 172° | 5.85 |